# Calculated effects of one substituent (gas phase, 298.15 K, ±2 kJ/mol)

## Bond dissociation enthalpy

substituent: molecule, product, bond dissociation enthalpy (kJ/mol)
trimethylsilyl: C[Si](C)(C)CC(Cl)C(=O)O, [CH2][Si](C)(C)C + O=C(O)[CH]Cl, 337
H: CC(Cl)C(=O)O, [CH3] + O=C(O)[CH]Cl, 346
dihydroxyboryl: O=C(O)C(Cl)CB(O)O, O=C(O)[CH]Cl + [CH2]B(O)O, 332
carbamoyl: NC(=O)CC(Cl)C(=O)O, [CH2]C(N)=O + O=C(O)[CH]Cl, 334
dimethylamino: CN(C)CC(Cl)C(=O)O, [CH2]N(C)C + O=C(O)[CH]Cl, 313
formyl: O=CCC(Cl)C(=O)O, [CH2]C=O + O=C(O)[CH]Cl, 316
cyanomethyl: N#CCCC(Cl)C(=O)O, [CH2]CC#N + O=C(O)[CH]Cl, 347
trifluoromethyl: O=C(O)C(Cl)CC(F)(F)F, O=C(O)[CH]Cl + [CH2]C(F)(F)F, 342

benzyl: CC(C)(C)c1ccc(Cc2ccccc2)cn1, CC(C)(C)c1ccc(Cc2ccccc2)[c]n1 + [H], 444
amino: CC(C)(C)c1ccc(N)cn1, CC(C)(C)c1ccc(N)[c]n1 + [H], 442
phenyl: CC(C)(C)c1ccc(-c2ccccc2)cn1, CC(C)(C)c1ccc(-c2ccccc2)[c]n1 + [H], 443
carbamoyl: CC(C)(C)c1ccc(C(N)=O)cn1, CC(C)(C)c1ccc(C(N)=O)[c]n1 + [H], 434
trifluoromethyl: CC(C)(C)c1ccc(C(F)(F)F)cn1, CC(C)(C)c1ccc(C(F)(F)F)[c]n1 + [H], 448
methyl: Cc1ccc(C(C)(C)C)nc1, Cc1[c]nc(C(C)(C)C)cc1 + [H], 443
tert-butyl: CC(C)(C)c1ccc(C(C)(C)C)nc1, CC(C)(C)c1[c]nc(C(C)(C)C)cc1 + [H], 440
aminomethyl: CC(C)(C)c1ccc(CN)cn1, CC(C)(C)c1ccc(CN)[c]n1 + [H], 444

## Hydrolysis of the C(=O)-O bond with O

substituent: molecule, product, reaction enthalpy (kJ/mol)
bromo: C#CCOC(=O)CBr, C#CCO + O=C(O)CBr, 15
acetyl: C#CCOC(=O)CC(C)=O, C#CCO + CC(=O)CC(=O)O, 13
2-hydroxyethyl: C#CCOC(=O)CCCO, C#CCO + O=C(O)CCCO, 13
carboxy: C#CCOC(=O)CC(=O)O, C#CCO + O=C(O)CC(=O)O, 14
isopropyl: C#CCOC(=O)CC(C)C, C#CCO + CC(C)CC(=O)O, 13
nitrosooxy: C#CCOC(=O)CON=O, C#CCO + O=NOCC(=O)O, 13
acetamido: C#CCOC(=O)CNC(C)=O, C#CCO + CC(=O)NCC(=O)O, 12
ethyl: C#CCOC(=O)CCC, C#CCO + CCCC(=O)O, 13